# Computed bonds broken and formed (isolated molecules, 298.15 K, bond dissociation enthalpies in kJ/mol, from a machine-learned potential, ±2 kJ/mol)

CCc1cccc(N(C)C)c1 + O -> CCc1cccc(O)c1 + CNC: ΔH 31.8 kJ/mol
  broken: C-N in CCc1cccc(N(C)C)c1 393.7, O-H in O 496.4
  formed: C-O in CCc1cccc(O)c1 465.7, N-H in CNC 392.6

CCN1CCN(O)CC1 + [H][H] -> CC + ON1CCNCC1: ΔH -48.3 kJ/mol
  broken: C-N in CCN1CCN(O)CC1 336.0, H-H in [H][H] 435.4
  formed: C-H in CC 422.8, N-H in ON1CCNCC1 396.9

CC(C)C1C=CC=C1 + N -> CN + CCC1C=CC=C1: ΔH 52.0 kJ/mol
  broken: C-C in CC(C)C1C=CC=C1 370.0, N-H in N 448.6
  formed: C-N in CN 352.4, C-H in CCC1C=CC=C1 414.2

Oc1nc(Br)c[nH]1 + Cl -> Clc1nc(Br)c[nH]1 + O: ΔH 21.8 kJ/mol
  broken: C-O in Oc1nc(Br)c[nH]1 501.5, Cl-H in Cl 431.1
  formed: C-Cl in Clc1nc(Br)c[nH]1 414.4, O-H in O 496.4